A relaxed molecule: computed positions (Å); atoms in the order of the SMILES, hydrogens last

Positions:
O1 -1.00 -0.80 1.08
C2 0.11 -1.25 0.90
C3 1.30 -0.33 0.70
C4 0.86 1.11 0.56
C5 0.16 1.35 -0.76
O6 0.15 0.49 -1.62
C7 -0.49 2.68 -0.99
C8 -1.16 2.88 -2.20
C9 -1.77 4.10 -2.46
C10 -1.72 5.12 -1.52
C11 -1.05 4.93 -0.31
C12 -0.44 3.70 -0.05
C13 0.34 -2.73 0.90
C14 1.62 -3.28 0.76
C15 1.79 -4.66 0.78
C16 0.68 -5.50 0.93
C17 -0.59 -4.95 1.05
C18 -0.76 -3.57 1.04
H19 1.85 -0.65 -0.18
H20 1.96 -0.45 1.56
H21 1.72 1.78 0.61
H22 0.19 1.38 1.38
H23 -1.19 2.07 -2.92
H24 -2.29 4.25 -3.40
H25 -2.19 6.07 -1.72
H26 -1.01 5.72 0.42
H27 0.07 3.56 0.89
H28 2.48 -2.64 0.65
H29 2.78 -5.08 0.68
H30 0.82 -6.57 0.94
H31 -1.45 -5.60 1.17
H32 -1.74 -3.13 1.14

Bonds of each atom but hydrogen, with their lengths:
O1: C2 1.21
C2: O1 1.21, C3 1.52, C13 1.50
C3: C2 1.52, C4 1.51, H19 1.09, H20 1.09
C4: C3 1.51, C5 1.51, H21 1.09, H22 1.09
C5: C4 1.51, O6 1.22, C7 1.50
O6: C5 1.22
C7: C5 1.50, C8 1.40, C12 1.39
C8: C7 1.40, C9 1.39, H23 1.08
C9: C8 1.39, C10 1.39, H24 1.08
C10: C9 1.39, C11 1.40, H25 1.08
C11: C10 1.40, C12 1.40, H26 1.08
C12: C7 1.39, C11 1.40, H27 1.08
C13: C2 1.50, C14 1.40, C18 1.39
C14: C13 1.40, C15 1.39, H28 1.08
C15: C14 1.39, C16 1.40, H29 1.08
C16: C15 1.40, C17 1.39, H30 1.08
C17: C16 1.39, C18 1.39, H31 1.08
C18: C13 1.39, C17 1.39, H32 1.08

Double bonds: O1=C2, C5=O6
Aromatic bonds: C7:C8, C7:C12, C8:C9, C9:C10, C10:C11, C11:C12, C13:C14, C13:C18, C14:C15, C15:C16, C16:C17, C17:C18

SMILES: O=C(CCC(=O)c1ccccc1)c1ccccc1